Enthalpies of homolysis, calculated (isolated molecules, 298.15 K, some bonds left out, ±2 kJ/mol):

**C=CC=C(B(O)O)C(=O)C(=O)O**

bond: radicals formed | enthalpy of homolysis (kJ/mol)
B-O: C=CC=C([B]O)C(=O)C(=O)O + hydroxyl radical ([OH]) | 625
C-B: C=CC=[C]C(=O)C(=O)O + O[B]O | 496
O-H: C=CC=C(B([O])O)C(=O)C(=O)O + hydrogen atom ([H]) | 496
C-C: vinyl radical ([CH]=C) + [CH]=C(B(O)O)C(=O)C(=O)O | 486
C-H: [CH]=CC=C(B(O)O)C(=O)C(=O)O + hydrogen atom ([H]) | 470
C-O: C=CC=C(B(O)O)C(=O)[C]=O + hydroxyl radical ([OH]) | 438
C-H: C=C[C]=C(B(O)O)C(=O)C(=O)O + hydrogen atom ([H]) | 420
C-H: C=[C]C=C(B(O)O)C(=O)C(=O)O + hydrogen atom ([H]) | 406
C-C: C=CC=[C]B(O)O + O=[C]C(=O)O | 405
C-C: C=CC=C([C]=O)B(O)O + O=[C]O | 300

**C=CCOC(C)C=C**

C-H: [CH]=CCOC(C)C=C + hydrogen atom ([H]) | 465
C-H: [CH]=CC(C)OCC=C + hydrogen atom ([H]) | 465
C-H: C=[C]C(C)OCC=C + hydrogen atom ([H]) | 458
C-H: C=[C]COC(C)C=C + hydrogen atom ([H]) | 455
C-H: [CH2]C(C=C)OCC=C + hydrogen atom ([H]) | 431
C-C: C=CCO[CH]C + vinyl radical ([CH]=C) | 405
C-C: vinyl radical ([CH]=C) + [CH2]OC(C)C=C | 405
C-H: C=CCO[C](C)C=C + hydrogen atom ([H]) | 346
C-H: C=C[CH]OC(C)C=C + hydrogen atom ([H]) | 336
C-C: C=C[CH]OCC=C + methyl radical ([CH3]) | 304
C-O: C=CC[O] + C=C[CH]C | 303
C-O: allyl radical ([CH2]C=C) + C=CC(C)[O] | 301